## Enthalpies of homolysis, computed (gas phase, 298.15 K, ±0.5 kcal/mol)

### CCOC(=O)NCCO

bond: radicals formed, enthalpy of homolysis (kcal/mol)
C-C: methyl radical ([CH3]) + [CH2]OC(=O)NCCO, 90.6
C-O: ethyl radical ([CH2]C) + [O]C(=O)NCCO, 89.9
C-O: CC[O] + O=[C]NCCO, 100.1
C-N: CCO[C]=O + [NH]CCO, 101.3
C-N: CCOC([NH])=O + [CH2]CO, 98.0
C-C: [CH2]NC(=O)OCC + [CH2]O, 82.3
C-O: [CH2]CNC(=O)OCC + hydroxyl radical ([OH]), 96.5
C-H: [CH2]COC(=O)NCCO + hydrogen atom ([H]), 102.9
C-H: C[CH]OC(=O)NCCO + hydrogen atom ([H]), 98.2
N-H: CCOC(=O)[N]CCO + hydrogen atom ([H]), 107.4
C-H: CCOC(=O)N[CH]CO + hydrogen atom ([H]), 93.7
C-H: CCOC(=O)NC[CH]O + hydrogen atom ([H]), 92.9
O-H: CCOC(=O)NCC[O] + hydrogen atom ([H]), 105.9

### CCOC(=O)NCCl

C-C: methyl radical ([CH3]) + [CH2]OC(=O)NCCl, 90.7
C-O: ethyl radical ([CH2]C) + [O]C(=O)NCCl, 91.3
C-O: CC[O] + O=[C]NCCl, 101.4
C-N: CCO[C]=O + [NH]CCl, 101.4
C-N: CCOC([NH])=O + [CH2]Cl, 95.5
C-Cl: [CH2]NC(=O)OCC + chlorine atom ([Cl]), 79.1
C-H: [CH2]COC(=O)NCCl + hydrogen atom ([H]), 102.9
C-H: C[CH]OC(=O)NCCl + hydrogen atom ([H]), 98.2
N-H: CCOC(=O)[N]CCl + hydrogen atom ([H]), 110.1
C-H: CCOC(=O)N[CH]Cl + hydrogen atom ([H]), 96.8

### CCOC(=O)NCF

C-C: methyl radical ([CH3]) + [CH2]OC(=O)NCF, 90.7
C-O: ethyl radical ([CH2]C) + [O]C(=O)NCF, 91.0
C-O: CC[O] + O=[C]NCF, 101.1
C-N: CCO[C]=O + [NH]CF, 101.2
C-N: CCOC([NH])=O + [CH2]F, 102.0
C-F: [CH2]NC(=O)OCC + fluorine atom ([F]), 110.4
C-H: [CH2]COC(=O)NCF + hydrogen atom ([H]), 104.0
C-H: C[CH]OC(=O)NCF + hydrogen atom ([H]), 99.3
N-H: CCOC(=O)[N]CF + hydrogen atom ([H]), 111.5
C-H: CCOC(=O)N[CH]F + hydrogen atom ([H]), 99.8